Bond dissociation enthalpies (calculated, isolated molecules, 298.15 K, from a machine-learned potential, ±2 kJ/mol)

**c1ccc(-c2cc(C3CC3)on2)cc1**

bond,radicals formed,bond dissociation enthalpy (kJ/mol)
C-H,c1ccc(-c2cc([C]3CC3)on2)cc1 + [H],410.9
C-H,[CH]1CC1c1cc(-c2ccccc2)no1 + [H],454.8
C-H,[c]1cccc(-c2cc(C3CC3)on2)c1 + [H],467.8
C-H,[c]1ccc(-c2cc(C3CC3)on2)cc1 + [H],468.5
C-H,[c]1ccccc1-c1cc(C2CC2)on1 + [H],470.1
C-H,[c]1c(-c2ccccc2)noc1C1CC1 + [H],503.6
C-C,[c]1cc(-c2ccccc2)no1 + [CH]1CC1,505.6
C-C,[c]1ccccc1 + [c]1cc(C2CC2)on1,510.5

**c1ccc(-c2cc(C3CCC3)no2)cc1**

bond,radicals formed,bond dissociation enthalpy (kJ/mol)
C-H,c1ccc(-c2cc([C]3CCC3)no2)cc1 + [H],377.2
C-H,[CH]1CC(c2cc(-c3ccccc3)on2)C1 + [H],419.4
C-H,[CH]1CCC1c1cc(-c2ccccc2)on1 + [H],421.3
C-C,[c]1cc(-c2ccccc2)on1 + [CH]1CCC1,462.3
C-H,[c]1ccccc1-c1cc(C2CCC2)no1 + [H],472.1
C-H,[c]1cccc(-c2cc(C3CCC3)no2)c1 + [H],472.4
C-H,[c]1ccc(-c2cc(C3CCC3)no2)cc1 + [H],472.9
C-H,[c]1c(C2CCC2)noc1-c1ccccc1 + [H],503.5
C-C,[c]1ccccc1 + [c]1cc(C2CCC2)no1,526.7

**c1ccc(-c2ccno2)cc1**

bond,radicals formed,bond dissociation enthalpy (kJ/mol)
C-H,[c]1ccccc1-c1ccno1 + [H],472.4
C-H,[c]1cccc(-c2ccno2)c1 + [H],472.8
C-H,[c]1ccc(-c2ccno2)cc1 + [H],473.3
C-H,[c]1cc(-c2ccccc2)on1 + [H],489.4
C-H,[c]1cnoc1-c1ccccc1 + [H],506.5
C-C,[c]1ccccc1 + [c]1ccno1,528.7

**c1ccc(-c2ccon2)cc1**

bond,radicals formed,bond dissociation enthalpy (kJ/mol)
C-H,[c]1ccccc1-c1ccon1 + [H],470.5
C-H,[c]1cccc(-c2ccon2)c1 + [H],472.1
C-H,[c]1ccc(-c2ccon2)cc1 + [H],472.7
C-H,[c]1cc(-c2ccccc2)no1 + [H],496.5
C-H,[c]1conc1-c1ccccc1 + [H],505.7
C-C,[c]1ccccc1 + [c]1ccon1,516.2

**c1ccc(Cc2cc(-c3ccco3)no2)cc1**

bond,radicals formed,bond dissociation enthalpy (kJ/mol)
C-H,[CH](c1ccccc1)c1cc(-c2ccco2)no1 + [H],342.6
C-C,[c]1ccccc1 + [CH2]c1cc(-c2ccco2)no1,379.1
C-C,[CH2]c1ccccc1 + [c]1cc(-c2ccco2)no1,418.4
C-H,[c]1cccc(Cc2cc(-c3ccco3)no2)c1 + [H],471.8
C-H,[c]1ccccc1Cc1cc(-c2ccco2)no1 + [H],472.5
C-H,[c]1ccc(Cc2cc(-c3ccco3)no2)cc1 + [H],472.8
C-H,[c]1coc(-c2cc(Cc3ccccc3)on2)c1 + [H],502.2
C-H,[c]1ccc(-c2cc(Cc3ccccc3)on2)o1 + [H],502.5
C-H,[c]1ccoc1-c1cc(Cc2ccccc2)on1 + [H],506.1
C-H,[c]1c(-c2ccco2)noc1Cc1ccccc1 + [H],512.4
C-C,[c]1cc(Cc2ccccc2)on1 + [c]1ccco1,547.9

**c1ccc(Oc2ccno2)cc1**

bond,radicals formed,bond dissociation enthalpy (kJ/mol)
C-O,[c]1ccccc1 + [O]c1ccno1,292.4
C-O,[O]c1ccccc1 + [c]1ccno1,362.2
C-H,[c]1cccc(Oc2ccno2)c1 + [H],473.4
C-H,[c]1ccc(Oc2ccno2)cc1 + [H],474.9
C-H,[c]1ccccc1Oc1ccno1 + [H],480.3
C-H,[c]1cc(Oc2ccccc2)on1 + [H],485.6
C-H,[c]1cnoc1Oc1ccccc1 + [H],512.3

**c1cnoc1**

bond,radicals formed,bond dissociation enthalpy (kJ/mol)
C-H,[c]1ccon1 + [H],490.3
C-H,[c]1ccno1 + [H],497.3
C-H,[c]1cnoc1 + [H],508.8

**C#Cc1cncs1**

bond,radicals formed,bond dissociation enthalpy (kJ/mol)
C-H,C#Cc1cn[c]s1 + [H],465.1
C-H,C#Cc1[c]ncs1 + [H],482.6
C-H,[C]#Cc1cncs1 + [H],538.9
C-C,[C]#C + [c]1cncs1,605.3